Geometry and vibrations (computed, isolated molecules, Å, at the energy minimum):

O=[N+]([O-])c1ccc([C@@H](O)[C@@H](O)CC(F)(F)F)cc1, C10H10F3NO4

Harmonic vibrations (cm^-1): 27, 30, 34, 58, 87, 100, 133, 157, 180, 232, 273, 288, 297, 326, 366, 377, 406, 418, 452, 469, 489, 515, 535, 542, 561, 628, 639, 684, 704, 728, 769, 831, 855, 867, 870, 887, 894, 938, 988, 1005, 1034, 1036, 1103, 1115, 1131, 1135, 1160, 1188, 1196, 1222, 1239, 1268, 1289, 1299, 1324, 1337, 1354, 1384, 1387, 1401, 1437, 1447, 1455, 1473, 1538, 1587, 1653, 1656, 3013, 3037, 3082, 3143, 3181, 3220, 3235, 3236, 3805, 3846
Zero-point energy: 127.6 kcal/mol
Entropy at 298.15 K (vibrations below 60 cm^-1 counted as 60): 541.7 J/(mol K)
Rotational constants (GHz): 0.712, 0.201, 0.179

28
O=[N+]([O-])c1ccc([C@@H](O)[C@@H](O)CC(F)(F)F)cc1
O -4.899 -1.460 0.499
N -4.383 -0.815 -0.402
O -4.997 -0.161 -1.232
C -2.918 -0.825 -0.492
C -2.197 -1.552 0.443
C -0.813 -1.552 0.351
C -0.164 -0.831 -0.652
C 1.340 -0.813 -0.687
O 1.777 -0.254 -1.905
C 1.931 -0.030 0.489
O 3.334 -0.167 0.320
C 1.488 1.428 0.479
C 1.856 2.158 1.740
F 3.188 2.138 1.967
F 1.280 1.614 2.818
F 1.491 3.439 1.693
C -0.916 -0.119 -1.583
C -2.304 -0.112 -1.508
H -2.717 -2.102 1.211
H -0.236 -2.127 1.064
H 1.709 -1.839 -0.589
H 2.735 -0.198 -1.845
H 1.609 -0.506 1.420
H 3.786 0.389 0.958
H 0.404 1.490 0.392
H 1.932 1.950 -0.365
H -0.410 0.424 -2.367
H -2.907 0.433 -2.217

O=[N+]([O-])c1ccc([C@@H](O)[C@@H](O)CC2CC2)cc1, C12H15NO4

Harmonic vibrations (cm^-1): 31, 33, 53, 60, 86, 119, 125, 154, 187, 266, 271, 285, 301, 333, 361, 389, 417, 421, 460, 484, 491, 527, 540, 637, 681, 683, 716, 766, 794, 813, 833, 837, 855, 864, 879, 890, 924, 948, 986, 991, 1004, 1035, 1048, 1064, 1085, 1110, 1120, 1129, 1134, 1145, 1166, 1195, 1208, 1224, 1226, 1243, 1265, 1281, 1310, 1328, 1341, 1358, 1384, 1387, 1417, 1436, 1446, 1452, 1473, 1486, 1518, 1537, 1585, 1652, 1655, 2994, 3007, 3038, 3087, 3137, 3146, 3151, 3181, 3221, 3227, 3235, 3236, 3244, 3796, 3814
Zero-point energy: 163.6 kcal/mol
Entropy at 298.15 K (vibrations below 60 cm^-1 counted as 60): 533.7 J/(mol K)
Rotational constants (GHz): 0.909, 0.210, 0.194

32
O=[N+]([O-])c1ccc([C@@H](O)[C@@H](O)CC2CC2)cc1
O 1.424 4.982 2.222
N 0.297 4.512 2.193
O -0.623 4.863 2.918
C 0.027 3.449 1.219
C 1.044 3.040 0.372
C 0.783 2.032 -0.547
C -0.480 1.448 -0.613
C -0.772 0.331 -1.576
O 0.256 0.258 -2.541
C -0.920 -1.015 -0.862
O -1.200 -1.939 -1.908
C 0.312 -1.423 -0.068
C 0.175 -2.803 0.521
C 0.600 -4.015 -0.280
C 1.405 -3.565 0.908
C -1.487 1.890 0.246
C -1.243 2.892 1.172
H 2.014 3.508 0.440
H 1.554 1.697 -1.224
H -1.730 0.535 -2.069
H 0.088 -0.552 -3.034
H -1.781 -0.951 -0.186
H -1.009 -2.820 -1.575
H 0.469 -0.696 0.732
H 1.188 -1.385 -0.719
H -0.686 -2.945 1.163
H 1.028 -3.845 -1.258
H 0.026 -4.923 -0.183
H 2.356 -3.093 0.713
H 1.370 -4.172 1.798
H -2.477 1.455 0.184
H -2.009 3.249 1.842

O=[N+]([O-])c1ccc([C@@H](O)[C@H](O)CC2CC2)cc1, C12H15NO4

Harmonic vibrations (cm^-1): 29, 37, 51, 59, 82, 111, 122, 157, 174, 257, 269, 288, 300, 328, 350, 375, 415, 418, 456, 469, 480, 524, 548, 589, 640, 693, 709, 769, 788, 817, 833, 839, 854, 869, 880, 884, 941, 968, 986, 1002, 1030, 1035, 1054, 1062, 1085, 1104, 1122, 1132, 1134, 1145, 1166, 1194, 1208, 1226, 1228, 1236, 1268, 1276, 1308, 1331, 1346, 1354, 1382, 1386, 1420, 1432, 1442, 1454, 1473, 1481, 1519, 1536, 1585, 1652, 1656, 2988, 3004, 3026, 3082, 3140, 3147, 3151, 3185, 3211, 3228, 3235, 3236, 3244, 3794, 3829
Zero-point energy: 163.4 kcal/mol
Entropy at 298.15 K (vibrations below 60 cm^-1 counted as 60): 537.2 J/(mol K)
Rotational constants (GHz): 0.858, 0.213, 0.186

32
O=[N+]([O-])c1ccc([C@@H](O)[C@H](O)CC2CC2)cc1
O 1.221 4.986 2.336
N 1.724 4.564 1.305
O 2.765 4.980 0.816
C 1.030 3.477 0.604
C -0.131 2.961 1.157
C -0.779 1.934 0.485
C -0.273 1.432 -0.713
C -0.954 0.287 -1.409
O -0.892 0.510 -2.803
C -0.295 -1.051 -1.079
O -0.954 -1.989 -1.925
C -0.408 -1.448 0.384
C 0.209 -2.796 0.653
C -0.614 -4.053 0.485
C -0.217 -3.581 1.856
C 0.892 1.982 -1.249
C 1.554 3.009 -0.592
H -0.509 3.366 2.082
H -1.693 1.523 0.894
H -1.999 0.232 -1.079
H -1.125 -0.327 -3.218
H 0.763 -0.982 -1.362
H -0.672 -2.868 -1.663
H 0.085 -0.690 0.996
H -1.464 -1.468 0.668
H 1.256 -2.879 0.386
H -1.650 -3.936 0.203
H -0.131 -4.938 0.098
H 0.534 -4.146 2.385
H -0.989 -3.152 2.477
H 1.263 1.611 -2.193
H 2.455 3.449 -0.987

O=[N+]([O-])c1ccc([C@@H](O)[C@@H](O)CCCl)cc1, C10H12ClNO4

Harmonic vibrations (cm^-1): 24, 34, 44, 62, 89, 120, 147, 165, 224, 240, 274, 294, 310, 367, 406, 419, 438, 461, 477, 493, 513, 536, 637, 663, 685, 697, 724, 770, 821, 847, 856, 873, 887, 898, 965, 988, 1006, 1035, 1045, 1083, 1107, 1118, 1132, 1137, 1192, 1196, 1223, 1241, 1254, 1271, 1319, 1335, 1340, 1351, 1363, 1386, 1399, 1436, 1445, 1452, 1467, 1495, 1537, 1585, 1653, 1655, 2995, 3008, 3043, 3090, 3110, 3157, 3181, 3221, 3235, 3236, 3790, 3798
Zero-point energy: 136.6 kcal/mol
Entropy at 298.15 K (vibrations below 60 cm^-1 counted as 60): 523.1 J/(mol K)
Rotational constants (GHz): 0.961, 0.196, 0.181

28
O=[N+]([O-])c1ccc([C@@H](O)[C@@H](O)CCCl)cc1
O 3.915 0.073 3.331
N 3.378 1.019 2.773
O 3.848 2.145 2.703
C 2.076 0.784 2.138
C 1.523 -0.487 2.198
C 0.294 -0.698 1.594
C -0.369 0.340 0.936
C -1.681 0.061 0.259
O -2.282 1.278 -0.127
C -1.525 -0.852 -0.961
O -2.861 -1.057 -1.397
C -0.644 -0.242 -2.046
C -0.104 -1.241 -3.045
Cl -1.399 -2.051 -3.996
C 0.208 1.607 0.901
C 1.439 1.838 1.505
H 2.049 -1.276 2.712
H -0.160 -1.680 1.645
H -2.333 -0.472 0.961
H -3.053 1.033 -0.650
H -1.087 -1.801 -0.625
H -2.836 -1.508 -2.247
H 0.228 0.219 -1.574
H -1.196 0.550 -2.552
H 0.444 -2.040 -2.554
H 0.539 -0.762 -3.777
H -0.315 2.410 0.405
H 1.903 2.811 1.492